## Reaction enthalpies from bond strengths, calculated (gas phase, 298.15 K, bond dissociation enthalpies in kcal/mol, from a machine-learned potential, ±0.5 kcal/mol)

CC=C=COC + hydrogen peroxide, OO -> methanol, CO + COC=C=CO: ΔH -49.2 kcal/mol
  broken: C-C in CC=C=COC 77.9, O-O in hydrogen peroxide, OO 50.1
  formed: C-O in methanol, CO 91.8, C-O in COC=C=CO 85.4